# Heats of reaction (calculated, isolated molecules, 298.15 K, from a machine-learned potential, ±0.6 kcal/mol)

reaction: type, ΔH (kcal/mol), Gibbs energy of reaction (kcal/mol)
- C#Cc1nnnc2c1CC(C(C(F)F)C(O)C#C)O2 + [H][H] = C#CC(O)C(C(F)F)C1Cc2c(C=C)nnnc2O1: hydrogenation of the C#C bond to C=C, -44.2, -36.1
- C#Cc1nnnc2c1CC(C(C(F)F)C(O)C#C)O2 + ClCl = C#Cc1nnnc2c1CC(C(Cl)(C(F)F)C(O)C#C)O2 + Cl: chlorination of a saturated carbon, -24.9, -23.9
- C#Cc1nnnc2c1CC(C(C(F)F)C(O)C#C)O2 = C#CC=C(C(F)F)C1Cc2c(C#C)nnnc2O1 + O: loss of water, 6.6, -5.5
- C#Cc1nnnc2c1CC(C(C(F)F)C(O)C#C)O2 + C = C#CC(C)O + C#Cc1nnnc2c1CC(CC(F)F)O2: exchange of groups with methane, 2.3, -1.6
- C#Cc1ccc(C=C)cn1 + [H][H] = C#Cc1ccc(CC)cn1: hydrogenation of the C=C bond, -28.3, -19.8
- C#Cc1ccc(C=C)cn1 + Br = C#Cc1ccc(C(C)Br)cn1: addition of hydrogen bromide to the C=C bond, -15.9, -5.1
- C#Cc1ccc(C=C)cn1 + O[N+](=O)[O-] = C#Cc1ccc(C=C)c([N+](=O)[O-])n1 + O: nitration of the aromatic ring with nitric acid, -25.3, -24.1
- C#Cc1ccc(C=C)cn1 + C=CC=C = C#Cc1ccc(C2CC=CCC2)cn1: Diels-Alder reaction with 1,3-butadiene, -37.3, -22.5
- CC(C)(C)C(=O)C(=O)CO + CN = CN=C(C(=O)CO)C(C)(C)C + O: imine formation with methylamine, -1.6, -0.1
- CC(C)(C)C(=O)C(=O)CO + ClCl = CC(C)(C)C(=O)C(=O)C(O)Cl + Cl: chlorination of a saturated carbon, -31.5, -30.7
- CC(C)(C)C(=O)C(=O)CO + [H][H] = CC(C)(C)C(=O)C(O)CO: hydrogenation of the C=O bond, -20.1, -10.6
- CC(C)(C)C(=O)C(=O)CO + CO = COC(O)(CO)C(=O)C(C)(C)C: addition of methanol to the carbonyl group, -11.8, 2.1
- CSCC(C)(C)C1CC1 + [H][H] = CSCC(C)(C)C(C)C: opening of the three-membered ring with hydrogen, -35.9, -28.0
- CSCC(C)(C)C1CC1 + [H][H] = CCCC(C)(C)CSC: opening of the three-membered ring with hydrogen, -36.0, -28.5
- CSCC(C)(C)C1CC1 + C = CC + CSCC(C)C1CC1: exchange of groups with methane, 3.3, 1.6
- CSCC(C)(C)C1CC1 + ClCl = CSCC(C)(C)C1(Cl)CC1 + Cl: chlorination of a saturated carbon, -30.2, -28.9
- NC(=O)CNC(=O)NCS + O = NCC(N)=O + O=C(O)NCS: hydrolysis of the C(=O)-N bond, 2.0, 0.3
- NC(=O)CNC(=O)NCS + C = CCNC(=O)NCS + NC=O: exchange of groups with methane, 7.3, 4.7
- NC(=O)CNC(=O)NCS + ClCl = NC(=O)CNC(=O)NC(S)Cl + Cl: chlorination of a saturated carbon, -28.8, -27.9
- NC(=O)CNC(=O)NCS + C = CC(N)=O + CNC(=O)NCS: exchange of groups with methane, 3.5, -0.4
- C=CCC(C)(C)C=O + CN = C=CCC(C)(C)C=NC + O: imine formation with methylamine, -4.7, -3.6
- C=CCC(C)(C)C=O + O = CC(O)CC(C)(C)C=O: addition of water to the C=C bond, -13.0, -1.1
- C=CCC(C)(C)C=O + C=CC=C = CC(C)(C=O)CC1CC=CCC1: Diels-Alder reaction with 1,3-butadiene, -38.8, -23.6
- C=CCC(C)(C)C=O + O = C=CCC(C)(C)C(O)O: hydration of the carbonyl group, -6.5, 5.2